Calculated proton affinities of COCCCC=O (gas phase, 298.15 K, machine-learned potential, ±0.019 eV):

| ion formed | atom | proton affinity (eV) |
| --- | --- | --- |
| C[OH+]CCCC=O | O | 9.213 |